Geometry and vibrations, computed (gas phase, Å, at the energy minimum)

C#CCCC[C@H](Cl)C(=O)OC, C8H11ClO2:

Harmonic vibrations (cm^-1): 32, 43, 46, 113, 129, 144, 156, 209, 231, 262, 295, 342, 354, 408, 474, 568, 631, 648, 652, 741, 748, 811, 861, 914, 943, 968, 1037, 1057, 1093, 1138, 1186, 1192, 1206, 1216, 1236, 1281, 1323, 1348, 1373, 1393, 1421, 1479, 1482, 1492, 1497, 1497, 1507, 1803, 2172, 3048, 3050, 3058, 3068, 3090, 3106, 3112, 3127, 3151, 3186, 3462
Zero-point energy: 110.9 kcal/mol
Entropy at 298.15 K (vibrations below 60 cm^-1 counted as 60): 468.8 J/(mol K)
Rotational constants (GHz): 1.310, 0.574, 0.478

22
C8H11ClO2
H 0.7553 -2.9935 0.6178
C -2.1938 2.9674 -1.3245
H -1.9074 4.0066 -1.2184
H 0.1052 -1.2422 -0.9220
C 1.9478 -1.3271 1.2762
H -2.1138 2.6476 -2.3600
H 0.0997 -2.1264 1.9966
O -1.2746 2.2311 -0.5074
C -1.4927 0.9130 -0.4822
H -1.2951 -1.7134 0.0249
C -0.5182 0.2221 0.4519
C -0.3202 -1.2323 0.0844
H 1.8097 -0.4073 1.8475
H -3.2113 2.8088 -0.9780
C 3.2091 -0.7569 -1.0044
O -2.3486 0.3530 -1.1142
H 2.5698 -1.9788 1.8897
H 3.7080 -0.5298 -1.9135
H 0.4161 0.7770 0.4578
C 0.5920 -1.9989 1.0328
C 2.6575 -1.0152 0.0363
Cl -1.1945 0.3951 2.1086

C#CCCC[C@H](Cl)CC#N, C8H10ClN:

Harmonic vibrations (cm^-1): 37, 49, 77, 116, 141, 178, 239, 295, 328, 347, 373, 385, 443, 568, 626, 648, 652, 671, 772, 844, 878, 913, 945, 981, 1036, 1064, 1092, 1138, 1198, 1206, 1255, 1288, 1298, 1344, 1358, 1376, 1396, 1422, 1470, 1480, 1492, 1497, 2172, 2302, 3036, 3049, 3059, 3062, 3089, 3091, 3109, 3112, 3121, 3463
Zero-point energy: 100.9 kcal/mol
Entropy at 298.15 K (vibrations below 60 cm^-1 counted as 60): 439.1 J/(mol K)
Rotational constants (GHz): 1.734, 0.655, 0.565

20
C8H10ClN
H 2.0921 1.5694 1.7910
C 0.4328 1.1203 2.9728
C 0.8598 0.1606 0.7163
N -0.0634 0.9396 4.0008
C -0.8257 1.1212 -2.9142
C -0.5936 -0.2303 0.5305
C -0.8222 -1.3949 -0.4233
H -1.8970 -1.5231 -0.5516
C 1.0349 1.3472 1.6589
H 0.5590 2.2201 1.2093
H 1.3103 0.4282 -0.2368
H -1.0916 2.0448 -3.3647
H -1.0253 -0.4648 1.5044
Cl 1.8218 -1.2246 1.3272
C -0.5252 0.0585 -2.4297
H -0.4687 -2.0310 -2.4514
C -0.1699 -1.2114 -1.7978
H 0.9163 -1.2717 -1.7066
H -0.4360 -2.3135 0.0173
H -1.1083 0.6553 0.1476

C#CCCC[C@H](Cl)CC(C)=O, C9H13ClO:

Harmonic vibrations (cm^-1): 29, 37, 52, 75, 102, 133, 166, 187, 199, 256, 308, 339, 360, 418, 442, 515, 552, 624, 637, 644, 652, 770, 818, 873, 878, 918, 977, 1014, 1032, 1061, 1085, 1110, 1123, 1171, 1189, 1238, 1243, 1289, 1298, 1337, 1356, 1368, 1385, 1402, 1418, 1466, 1474, 1482, 1484, 1484, 1502, 1778, 2173, 3024, 3040, 3043, 3043, 3048, 3069, 3090, 3098, 3106, 3110, 3114, 3166, 3463
Zero-point energy: 124.9 kcal/mol
Entropy at 298.15 K (vibrations below 60 cm^-1 counted as 60): 481.5 J/(mol K)
Rotational constants (GHz): 1.753, 0.407, 0.355

24
C9H13ClO
H -0.6107 -1.7738 -0.8487
H -0.2170 0.5941 -1.2395
C 0.3554 0.7062 -0.3145
C -0.1872 3.1224 -2.0608
H 1.6900 2.9725 -1.1509
C 0.6530 3.1586 -0.8642
H -1.5332 3.0268 -3.8824
C 0.2183 2.1345 0.1873
C -0.7622 -2.7400 1.0318
C 0.0493 -3.9032 1.5222
O -1.9173 -2.5672 1.3494
H -1.1813 -0.1265 0.9557
C -0.1567 -0.3378 0.6554
H 0.8957 -3.5207 2.0946
H 1.4006 0.4919 -0.5532
H 0.6184 4.1613 -0.4380
Cl 0.7971 -0.2827 2.1905
H 0.4569 -4.4576 0.6759
H 0.8257 2.2708 1.0815
C -0.9051 3.0653 -3.0277
H -0.8196 2.3267 0.4665
H 0.9645 -2.0194 -0.0765
H -0.5592 -4.5540 2.1415
C -0.0754 -1.7484 0.1039

C#CCCC[C@H](Cl)S(C)(=O)=O, C7H11ClO2S:

Harmonic vibrations (cm^-1): 35, 52, 63, 134, 154, 178, 208, 219, 248, 265, 320, 338, 347, 379, 427, 504, 522, 571, 645, 651, 654, 770, 795, 822, 860, 922, 959, 975, 980, 1047, 1084, 1121, 1175, 1180, 1207, 1244, 1286, 1339, 1351, 1356, 1376, 1395, 1396, 1456, 1463, 1482, 1496, 1500, 2171, 3058, 3059, 3064, 3066, 3099, 3106, 3116, 3124, 3166, 3197, 3462
Zero-point energy: 108.1 kcal/mol
Entropy at 298.15 K (vibrations below 60 cm^-1 counted as 60): 467.6 J/(mol K)
Rotational constants (GHz): 1.197, 0.606, 0.492

22
C7H11ClO2S
H 2.4483 -1.3672 2.9087
H -3.9555 2.1019 -0.8160
C -2.5859 0.3059 -1.0154
H -2.1225 -1.5880 -1.7737
C 1.9259 -0.4579 2.6185
C 0.4815 0.6849 0.4556
O 2.7720 -0.5819 0.1574
Cl 1.1496 2.2056 1.0911
C -3.3050 1.2679 -0.9065
C -1.6671 -0.8249 -1.1426
H 0.3470 -1.2878 -1.6966
H 2.5585 0.4124 2.7463
S 1.5591 -0.6918 0.9088
O 0.7453 -1.8703 0.7946
H -1.5176 -1.2837 -0.1647
H 1.3270 0.9572 -1.4774
H 0.9966 -0.3653 3.1739
H -0.4459 -0.1606 -2.7861
H -0.4688 0.5153 0.9578
C -0.3126 -0.4228 -1.7362
C 0.3373 0.7813 -1.0569
H -0.2671 1.6697 -1.2406